**Conformers of C=C[C@H]1C[C@@H](CC)OC1=O, calculated (isolated molecules, atoms numbered as in the SMILES, hydrogens last, ±0.4 kJ/mol)**

conformer	shape	ΔE (kJ/mol)
1	C1-C2-C3-C4 16°; C4-C5-C6-C7 -180°	0.00
2	C1-C2-C3-C4 16°; C4-C5-C6-C7 -65°	0.90
3	C1-C2-C3-C4 118°; C4-C5-C6-C7 179°	1.95
4	C1-C2-C3-C4 119°; C4-C5-C6-C7 -65°	2.87
5	C1-C2-C3-C4 16°; C4-C5-C6-C7 60°	3.12